Isomers (computed, gas phase, 298.15 K):

C7H14N2O3 (±0.5 kcal/mol)

isomer	ΔH relative to the lowest isomer listed (kcal/mol)
CC(C)COC(=O)NCC(N)=O	0.0
CC(=O)NC[C@H](CN)OC(C)=O	9.5
CC(=O)NC[C@H](C(=O)O)N(C)C	15.6
CC(=O)OCNC(=O)CN(C)C	21.3
CC(=O)OCC(=O)N(C)CCN	23.1
COC(=O)CC(=O)NCN(C)C	26.0

C3HF3O2 (±0.4 kcal/mol)

isomer	ΔH relative to the lowest isomer listed (kcal/mol)
O=C(F)C(=O)C(F)F	0.0
O=CC(=O)C(F)(F)F	3.9
O=C=COC(F)(F)F	13.3

C9H15ClO2S (±0.6 kcal/mol)

isomer	ΔH relative to the lowest isomer listed (kcal/mol)
COC(=O)[C@H]1CC[C@@H](Cl)[C@H](SC)C1	0.0
O[C@]12CCSCC[C@@H]1OC[C@@H](Cl)C2	14.0

C8H11F3O2 (±0.2 kcal/mol)

isomer	ΔH relative to the lowest isomer listed (kcal/mol)
O=C1CC[C@H](C(F)(F)F)C[C@@H]1CO	0.0
O=C1CC[C@H](C(F)(F)F)C[C@H]1CO	3.0